# Vibrations of CSc1cccc(CCC=O)c1, C10H12OS, computed (isolated molecules, harmonic)

Vibrational wavenumbers, cm⁻¹: 28, 50, 67, 111, 160, 165, 182, 227, 254, 300, 329, 380, 429, 447, 514, 583, 669, 683, 703, 735, 752, 796, 861, 878, 904, 912, 955, 974, 988, 992, 1014, 1033, 1081, 1110, 1130, 1186, 1202, 1238, 1249, 1315, 1346, 1364, 1369, 1384, 1421, 1450, 1463, 1477, 1489, 1493, 1514, 1625, 1639, 1779, 2930, 3020, 3047, 3057, 3066, 3109, 3138, 3149, 3171, 3181, 3200, 3223
Zero-point energy: 122.5 kcal/mol
Entropy at 298.15 K (vibrations below 60 cm^-1 counted as 60): 461.1 J/(mol K)
Rotational constants (GHz): 1.086, 0.611, 0.416